# Deprotonation enthalpies, calculated (isolated molecules, 298.15 K, machine-learned potential, ±2 kJ/mol)

## CCC1COC(CN)C1

| ion formed | atom | deprotonation enthalpy (kJ/mol) |
| --- | --- | --- |
| CCC1COC(C[NH-])C1 | N | 1649 |

## COc1cc(C(=O)O)nc(CN)n1

| ion formed | atom | deprotonation enthalpy (kJ/mol) |
| --- | --- | --- |
| COc1cc(C(=O)[O-])nc(CN)n1 | O | 1412 |